Calculated proton affinities (gas phase, 298.15 K, from a machine-learned potential, ±2 kJ/mol):

**OCCOc1cccc(Br)c1**

ion formed	atom	proton affinity (kJ/mol)
OCC[OH+]c1cccc(Br)c1	O	808
[OH2+]CCOc1cccc(Br)c1	O	790

**NC1CCN(Cl)C1**

ion formed	atom	proton affinity (kJ/mol)
[NH3+]C1CCN(Cl)C1	N	916
NC1CC[NH+](Cl)C1	N	916